# Interaction energies, calculated (gas phase, molecules kept rigid in the shapes that they have in contact, zero with the same shapes far apart, machine-learned potential, ±0.4 kJ/mol)

## CC=C=CF and fluoromethane (CF), C···C

| distance (Å) | energy (kJ/mol) |
| --- | --- |
| 3.10 | -7 |
| 3.30 | -11 |
| 3.50 | -12 |
| 3.70 | -12 |
| 3.90 | -10 |
| 4.20 | -8 |
| 4.50 | -6 |
| 5.00 | -4 |
| 5.50 | -3 |
| 6.50 | -1 |
| 7.50 | -1 |
| 9.50 | 0 |

## O[C@@H]1CN1 and ethylene oxide (C1CO1), H···O

| distance (Å) | energy (kJ/mol) |
| --- | --- |
| 1.44 | -9 |
| 1.64 | -34 |
| 1.84 | -39 |
| 2.04 | -36 |
| 2.24 | -31 |
| 2.54 | -23 |
| 2.84 | -17 |
| 3.34 | -10 |
| 3.84 | -6 |
| 4.84 | -2 |
| 5.84 | -1 |
| 7.84 | 0 |

## N#CCCCCl and furan (c1ccoc1), C···C

| distance (Å) | energy (kJ/mol) |
| --- | --- |
| 2.95 | -10 |
| 3.15 | -19 |
| 3.35 | -21 |
| 3.55 | -20 |
| 3.75 | -17 |
| 4.05 | -14 |
| 4.35 | -10 |
| 4.85 | -7 |
| 5.35 | -4 |
| 6.35 | -2 |
| 7.35 | -1 |
| 9.35 | 0 |

## CSSCCN and pyrrole (c1cc[nH]c1), N···H

| distance (Å) | energy (kJ/mol) |
| --- | --- |
| 1.60 | -17 |
| 1.80 | -34 |
| 2.00 | -38 |
| 2.20 | -36 |
| 2.40 | -31 |
| 2.70 | -24 |
| 3.00 | -18 |
| 3.50 | -11 |
| 4.00 | -7 |
| 5.00 | -3 |
| 6.00 | -2 |
| 8.00 | -1 |

## CSCO[SiH3] and furan (c1ccoc1), S···C

| distance (Å) | energy (kJ/mol) |
| --- | --- |
| 3.41 | -8 |
| 3.61 | -16 |
| 3.81 | -17 |
| 4.01 | -16 |
| 4.21 | -14 |
| 4.51 | -11 |
| 4.81 | -8 |
| 5.31 | -5 |
| 5.81 | -3 |
| 6.81 | -1 |
| 7.81 | -1 |
| 9.81 | 0 |

## C=C[C@@H]1C=N1 and ethanol (CCO), N···H

| distance (Å) | energy (kJ/mol) |
| --- | --- |
| 1.66 | -9 |
| 1.86 | -20 |
| 2.06 | -23 |
| 2.26 | -21 |
| 2.46 | -19 |
| 2.76 | -14 |
| 3.06 | -11 |
| 3.56 | -7 |
| 4.06 | -5 |
| 5.06 | -2 |
| 6.06 | -1 |
| 8.06 | -1 |